**Conformers of CC/N=C(/COC(C)=O)OC, calculated (gas phase, atoms numbered as in the SMILES, hydrogens last, from a machine-learned potential, ±0.4 kJ/mol)**

conformer: shape | relative energy (kJ/mol)
- 1: C1-C2-N3-C4 177°; N3-C4-C5-O6 -113°; C4-C5-O6-C7 -176°; C5-O6-C7-C8 -178°; N3-C4-O10-C11 -169° | 0.00
- 2: C1-C2-N3-C4 -87°; N3-C4-C5-O6 -115°; C4-C5-O6-C7 -176°; C5-O6-C7-C8 -178°; N3-C4-O10-C11 -164° | 0.35
- 3: C1-C2-N3-C4 -177°; N3-C4-C5-O6 117°; C4-C5-O6-C7 136°; C5-O6-C7-C8 178°; N3-C4-O10-C11 -179° | 0.51
- 4: C1-C2-N3-C4 88°; N3-C4-C5-O6 -112°; C4-C5-O6-C7 -176°; C5-O6-C7-C8 -178°; N3-C4-O10-C11 179° | 1.75